Geometry and vibrations, calculated (gas phase, Å, at the energy minimum)

CC#CCBc1ccc([N+](=O)[O-])cc1, C10H10BNO2

24
CC#CCBc1ccc([N+](=O)[O-])cc1 C10H10BNO2
H 1.0804 1.7849 -1.8698
C 1.1722 -1.7315 -2.4376
H 1.1984 -0.7302 1.2040
O -2.4077 -0.0617 4.2060
C 0.3848 -0.0176 1.2168
H 0.1146 -2.3189 -4.1613
C 2.5625 0.0939 -1.0768
H -0.9109 2.5569 -0.5586
H 0.9193 -3.6328 -3.3034
C -0.5365 -0.0750 2.2516
C -1.7343 1.7973 1.2613
H -0.5539 -2.9220 -2.6442
B 1.2978 1.0219 -0.9801
H -0.4643 -0.8009 3.0456
O -3.4710 1.6077 3.3256
C 0.3701 -2.7018 -3.1755
H 3.3816 0.5123 -1.6569
H 2.9456 -0.2915 -0.1336
C 1.8852 -0.9633 -1.8331
C 0.2730 0.9282 0.1862
C -1.5789 0.8411 2.2513
C -0.8034 1.8255 0.2309
N -2.5615 0.7920 3.3454
H -2.5632 2.4854 1.3063

Frequencies (harmonic, cm-1): 17, 22, 27, 50, 57, 127, 145, 199, 226, 267, 292, 332, 374, 410, 414, 457, 470, 529, 599, 637, 693, 718, 751, 760, 844, 859, 865, 884, 892, 992, 999, 1004, 1035, 1054, 1058, 1096, 1125, 1130, 1156, 1159, 1188, 1203, 1292, 1321, 1342, 1386, 1419, 1420, 1477, 1491, 1491, 1529, 1581, 1640, 1645, 2287, 2624, 3050, 3070, 3124, 3126, 3126, 3189, 3189, 3234, 3235
Zero-point energy: 113.5 kcal/mol
Entropy at 298.15 K (vibrations below 60 cm^-1 counted as 60): 498.1 J/(mol K)
Rotational constants (GHz): 1.467, 0.295, 0.281

CC(=O)BCC1CCC1, C7H13BO

22
CC(=O)BCC1CCC1 C7H13BO
C 1.2756 -0.7962 1.4080
C -1.7575 3.1520 -1.6692
H -1.1049 -0.7175 -1.2209
H -1.8304 0.9171 0.9854
H 0.4660 -3.3727 -0.1336
B -1.1548 1.0072 0.0052
H -0.7274 -1.5606 1.0896
C -0.9798 2.4367 -0.6113
C -0.3758 -0.2204 -0.5587
C 1.7846 -2.2525 1.3437
H -1.7343 2.5720 -2.5931
H 1.0329 -0.3704 2.3794
H 1.3664 -2.8512 2.1514
H -1.3467 4.1444 -1.8391
H 1.9511 -0.1200 0.8821
H 1.5673 -2.1661 -0.8302
C 0.9678 -2.4234 0.0442
H 2.8583 -2.4170 1.2979
H 0.4503 0.0827 -1.2082
C 0.1111 -1.2139 0.4812
O -0.0177 2.9451 -0.0408
H -2.8020 3.2247 -1.3629

Frequencies (harmonic, cm-1): 21, 43, 75, 120, 133, 161, 203, 223, 332, 389, 446, 528, 593, 628, 759, 776, 791, 866, 911, 936, 944, 953, 970, 982, 999, 1036, 1100, 1122, 1135, 1191, 1214, 1242, 1258, 1263, 1269, 1289, 1298, 1342, 1390, 1406, 1427, 1465, 1476, 1482, 1491, 1518, 1684, 2611, 2952, 3033, 3038, 3049, 3052, 3058, 3066, 3106, 3110, 3114, 3130, 3146
Zero-point energy: 117.7 kcal/mol
Entropy at 298.15 K (vibrations below 60 cm^-1 counted as 60): 427.9 J/(mol K)
Rotational constants (GHz): 4.432, 0.668, 0.618

CC(=O)BCc1ccc(C#N)cc1, C10H10BNO

23
CC(=O)BCc1ccc(C#N)cc1 C10H10BNO
C -0.1857 1.1586 -0.7928
H -1.0934 -1.2284 1.4658
B -0.4708 -2.0756 -1.4635
C 0.7487 0.1189 -0.7895
H 2.4796 -0.6731 0.2020
H 2.5836 1.1178 1.8983
O -2.4698 -1.2266 -1.2753
C -0.1326 2.1683 0.1561
H -2.8501 -1.4551 1.2355
C 0.8660 2.1520 1.1321
H 1.5981 -1.5320 -1.8681
H -1.7372 -2.8547 1.2920
H -0.8582 2.9685 0.1475
N 0.9766 4.0312 2.9142
C -1.8624 -1.8216 0.9662
H -0.9678 1.1695 -1.5399
C -1.6504 -1.7264 -0.5042
C 1.7434 0.1199 0.1899
H -0.5236 -3.0926 -2.0777
H 0.4279 -0.6266 -2.7778
C 0.9263 3.1926 2.1167
C 1.8086 1.1236 1.1458
C 0.6430 -1.0084 -1.7734

Frequencies (harmonic, cm-1): 30, 37, 60, 85, 100, 137, 148, 158, 206, 301, 325, 408, 410, 419, 472, 546, 552, 604, 623, 660, 678, 734, 768, 815, 847, 859, 879, 903, 975, 980, 992, 1017, 1041, 1109, 1132, 1150, 1200, 1212, 1225, 1281, 1316, 1333, 1346, 1405, 1432, 1446, 1463, 1474, 1548, 1608, 1659, 1676, 2280, 2645, 3018, 3031, 3065, 3106, 3147, 3180, 3188, 3207, 3210
Zero-point energy: 109.9 kcal/mol
Entropy at 298.15 K (vibrations below 60 cm^-1 counted as 60): 479.4 J/(mol K)
Rotational constants (GHz): 1.577, 0.453, 0.415

CC(=O)CBC(F)F, C4H7BF2O

15
CC(=O)CBC(F)F C4H7BF2O
C 0.7044 0.6902 0.5948
O 1.0511 -0.0574 -1.6251
H -0.9088 1.3182 -2.4298
H 1.7987 0.7216 0.7059
C -0.0616 -1.9363 0.6081
B 0.3395 -0.6056 1.3817
F -0.1096 -3.0324 1.4135
C -0.7619 1.4675 -1.3654
C 0.4001 0.6461 -0.8825
H 0.3301 -0.6131 2.5689
H 0.5095 -2.1980 -0.2805
H 0.3155 1.5805 1.0889
H -0.5834 2.5224 -1.1553
H -1.6606 1.1754 -0.8203
F -1.3629 -1.6791 0.1972

Frequencies (harmonic, cm-1): 38, 52, 88, 114, 142, 207, 312, 356, 394, 493, 537, 581, 667, 770, 851, 918, 949, 1004, 1032, 1044, 1102, 1135, 1196, 1220, 1303, 1370, 1396, 1416, 1427, 1472, 1486, 1767, 2667, 2992, 3042, 3096, 3107, 3112, 3168
Zero-point energy: 68.6 kcal/mol
Entropy at 298.15 K (vibrations below 60 cm^-1 counted as 60): 403.1 J/(mol K)
Rotational constants (GHz): 3.592, 1.178, 1.119

CC(=O)CBCBr, C4H8BBrO

15
CC(=O)CBCBr C4H8BBrO
H 0.2465 1.2596 -1.3847
H -0.4629 1.9336 1.0753
C 1.2009 -1.7479 0.3483
Br 1.7940 -0.4074 1.6934
H 2.2878 -0.3960 -1.2628
C -1.1108 0.2332 -0.0475
B 1.2594 -0.5988 -0.6995
H -1.7792 2.2553 -0.0435
H -2.1111 1.3656 1.4634
H 0.2363 -2.1028 0.6895
C -1.3892 1.5273 0.6692
H -0.3967 -0.2737 -1.9683
C -0.0163 0.2474 -1.0802
O -1.7256 -0.7831 0.2049
H 1.9669 -2.5124 0.3424

Frequencies (harmonic, cm-1): 53, 73, 108, 147, 184, 245, 365, 383, 509, 543, 602, 670, 786, 818, 865, 922, 967, 993, 1040, 1062, 1126, 1142, 1199, 1248, 1305, 1393, 1444, 1470, 1472, 1485, 1759, 2639, 3012, 3042, 3102, 3114, 3130, 3164, 3217
Zero-point energy: 72.6 kcal/mol
Entropy at 298.15 K (vibrations below 60 cm^-1 counted as 60): 394.6 J/(mol K)
Rotational constants (GHz): 2.856, 1.083, 0.969